Acidities (calculated, gas phase, 298.15 K, from a machine-learned potential, ±0.5 kcal/mol)

**COC(=O)CC(Cc1ccccc1)C(=O)NCO**

ion formed,atom,deprotonation enthalpy (kcal/mol)
COC(=O)CC(Cc1ccccc1)C(=O)[N-]CO,N,345.5
COC(=O)[CH-]C(Cc1ccccc1)C(=O)NCO,C,349.8
COC(=O)CC(Cc1ccccc1)C(=O)NC[O-],O,354.6
COC(=O)C[C-](Cc1ccccc1)C(=O)NCO,C,355.8

**C=CCCC(C)C(N)=O**

ion formed,atom,deprotonation enthalpy (kcal/mol)
C=CCCC(C)C([NH-])=O,N,358.7
C=CCC[C-](C)C(N)=O,C,374.7

**CC(C)(C)COC(=O)OCCO**

ion formed,atom,deprotonation enthalpy (kcal/mol)
CC(C)(C)COC(=O)OCC[O-],O,370.4

**NCc1cnc(Br)s1**

ion formed,atom,deprotonation enthalpy (kcal/mol)
[NH-]Cc1cnc(Br)s1,N,377.3

**NCC1(N)COCO1**

ion formed,atom,deprotonation enthalpy (kcal/mol)
[NH-]CC1(N)COCO1,N,387.1